Bonds broken and formed, calculated (gas phase, 298.15 K, bond dissociation enthalpies in kcal/mol, machine-learned potential, ±0.5 kcal/mol):

c1ncc2nnsc2n1 + ClCl (chlorine) → Clc1ncc2nnsc2n1 + Cl (hydrogen chloride)
Broken: C-H in c1ncc2nnsc2n1 110.2, Cl-Cl in ClCl (chlorine) 57.8
Formed: C-Cl in Clc1ncc2nnsc2n1 93.6, H-Cl in Cl (hydrogen chloride) 103.0
ΔH = 168.0 - 196.6 = -28.6 kcal/mol